**Reaction energies, calculated (gas phase, 298.15 K, ±0.6 kcal/mol)**

reaction	type	heat of reaction (kcal/mol)	Gibbs energy of reaction (kcal/mol)
CN(C)CC=CCCl + Br (hydrogen bromide) -> CN(C)CCC(Br)CCl	addition of hydrogen bromide to the C=C bond	-18.4	-7.0
CN(C)CC=CCCl + ClCl (chlorine) -> CN(CCl)CC=CCCl + Cl (hydrogen chloride)	chlorination of a saturated carbon	-34.3	-33.7
CN(C)CC=CCCl + O (water) -> CN(C)CC=CCO + Cl (hydrogen chloride)	exchange of chlorine for hydroxyl	5.2	6.8
CN(C)CC=CCCl + Br (hydrogen bromide) -> CN(C)CC(Br)CCCl	addition of hydrogen bromide to the C=C bond	-17.0	-5.5
CN(C)CC=CCCl + C (methane) -> C=CCN(C)C + CCCl (chloroethane)	exchange of groups with methane	4.2	2.3
CN(C)CC=CCCl + C=CC=C (1,3-butadiene) -> CN(C)CC1CC=CCC1CCl	Diels-Alder reaction with 1,3-butadiene	-40.1	-24.2
CN(C)CC=CCCl + Cl (hydrogen chloride) -> CN(C)CC(Cl)CCCl	addition of hydrogen chloride to the C=C bond	-16.5	-5.2
CN(C)CC=CCCl + BrBr (bromine) -> CN(C)CC(Br)C(Br)CCl	addition of bromine to the C=C bond	-28.2	-15.7
CCCCCCC#N + C (methane) -> CCC#N + CCCCC (pentane)	exchange of groups with methane	3.2	1.7
CCCCCCC#N + ClCl (chlorine) -> CC(Cl)CCCCC#N + Cl (hydrogen chloride)	chlorination of a saturated carbon	-32.0	-30.9
CCCCCCC#N + C (methane) -> CC#N (acetonitrile) + CCCCCC (hexane)	exchange of groups with methane	2.6	1.8
CCCCCCC#N + O (water) -> CCCCCCC(N)=O	addition of water to the C≡N bond	-16.1	-4.3
CCCCCCC#N + ClCl (chlorine) -> CCC(Cl)CCCC#N + Cl (hydrogen chloride)	chlorination of a saturated carbon	-32.2	-31.1
OCC(O)CO (glycerol) -> O=CC(O)CO + [H][H] (hydrogen)	loss of hydrogen from the alcohol	18.0	8.9
OCC(O)CO (glycerol) -> OC=CCO + O (water)	loss of water	8.0	-3.5
OCC(O)CO (glycerol) + ClCl (chlorine) -> OCC(O)(Cl)CO + Cl (hydrogen chloride)	chlorination of a saturated carbon	-36.1	-35.5
OCC(O)CO (glycerol) + C (methane) -> CCO (ethanol) + OCCO (ethylene glycol)	exchange of groups with methane	8.3	5.3
OCC(O)CO (glycerol) + ClCl (chlorine) -> OCC(O)C(O)Cl + Cl (hydrogen chloride)	chlorination of a saturated carbon	-33.1	-32.5
OCC(O)CO (glycerol) -> O=C(CO)CO + [H][H] (hydrogen)	loss of hydrogen from the alcohol	15.4	6.0
OCC(O)CO (glycerol) + C (methane) -> CC(O)CO + CO (methanol)	exchange of groups with methane	6.9	4.1
OCC(O)CO (glycerol) -> C=C(O)CO + O (water)	loss of water	6.6	-5.0
C=CC=CCOC(C)=O + ClCl (chlorine) -> C=CC=CCOC(=O)CCl + Cl (hydrogen chloride)	chlorination of a saturated carbon	-22.8	-21.9
C=CC=CCOC(C)=O + C=CC=C (1,3-butadiene) -> CC(=O)OCC=CC1CC=CCC1	Diels-Alder reaction with 1,3-butadiene	-35.9	-21.2
C=CC=CCOC(C)=O + BrBr (bromine) -> C=CC(Br)C(Br)COC(C)=O	addition of bromine to the C=C bond	-24.4	-12.5
C=CC=CCOC(C)=O + Br (hydrogen bromide) -> CC(=O)OCC=CCCBr	addition of hydrogen bromide to the C=C bond	-12.9	-2.5
C=CC=CCOC(C)=O + C=C (ethylene) -> CC(=O)OCC1C=CCCC1	Diels-Alder reaction with ethylene	-40.3	-26.2
C=CC=CCOC(C)=O + Br (hydrogen bromide) -> C=CC(Br)CCOC(C)=O	addition of hydrogen bromide to the C=C bond	-14.3	-3.3
C=CC=CCOC(C)=O + O (water) -> C=CC=CCO + CC(=O)O (acetic acid)	hydrolysis of the C(=O)-O bond	3.7	2.3
C=CC=CCOC(C)=O + [H][H] (hydrogen) -> CCC=CCOC(C)=O	hydrogenation of the C=C bond	-26.4	-18.0